## Calculated vibrations (isolated molecules, harmonic)

### C[C@@H]1N[C@H](CCN)[C@H](COC(=O)O)CO1, C9H18N2O4

Frequencies (harmonic, cm-1): 35, 57, 73, 80, 98, 105, 119, 188, 215, 221, 225, 270, 281, 307, 316, 340, 384, 445, 488, 514, 551, 558, 581, 606, 688, 701, 775, 809, 820, 828, 850, 869, 911, 925, 955, 999, 1009, 1039, 1061, 1082, 1092, 1102, 1108, 1122, 1139, 1164, 1184, 1210, 1222, 1229, 1286, 1288, 1300, 1305, 1324, 1351, 1364, 1378, 1393, 1398, 1402, 1411, 1422, 1426, 1437, 1450, 1475, 1495, 1500, 1500, 1502, 1510, 1519, 1664, 1807, 2890, 2907, 2991, 3010, 3034, 3051, 3062, 3068, 3099, 3107, 3119, 3132, 3149, 3176, 3499, 3517, 3585, 3822
Zero-point energy: 7.816 eV
Entropy at 298.15 K (vibrations below 60 cm^-1 counted as 60): 524.2 J/(mol K)
Rotational constants (GHz): 0.650, 0.443, 0.284

### C[C@@H]1N[C@@H](COc2nn[nH]n2)CC[C@H](CO)[C@@H]1OC(F)(F)F, C11H18F3N5O3

Frequencies (harmonic, cm-1): 18, 26, 37, 50, 65, 79, 96, 118, 141, 158, 169, 188, 203, 212, 241, 262, 268, 288, 310, 327, 343, 382, 387, 412, 427, 447, 497, 514, 557, 558, 578, 585, 614, 636, 660, 708, 717, 726, 762, 771, 807, 840, 883, 898, 932, 944, 991, 998, 1016, 1020, 1029, 1035, 1078, 1084, 1088, 1091, 1101, 1120, 1137, 1155, 1166, 1170, 1184, 1203, 1210, 1241, 1243, 1266, 1274, 1279, 1288, 1304, 1319, 1325, 1342, 1352, 1370, 1382, 1384, 1388, 1405, 1413, 1415, 1418, 1421, 1426, 1437, 1489, 1493, 1495, 1499, 1511, 1514, 1515, 1531, 1596, 3007, 3020, 3027, 3031, 3041, 3044, 3047, 3071, 3077, 3080, 3084, 3094, 3125, 3136, 3145, 3524, 3667, 3870
Zero-point energy: 8.750 eV
Entropy at 298.15 K (vibrations below 60 cm^-1 counted as 60): 621.0 J/(mol K)
Rotational constants (GHz): 0.425, 0.163, 0.151